Geometry (calculated, gas phase, Å, at the energy minimum):

22
C10H9FOS
C -2.13 -0.75 0.50
C 0.85 -0.46 -0.47
H 2.21 -0.57 1.19
C -2.93 0.06 1.48
C 2.56 1.19 0.01
C 0.45 0.28 -1.58
H 3.37 1.56 0.61
O -2.44 -0.87 -0.67
C 1.10 1.47 -1.90
C -0.87 -1.45 0.98
H -2.31 0.84 1.91
H -3.78 0.50 0.95
H -0.38 -2.15 -0.96
C 2.14 1.90 -1.10
H -3.27 -0.57 2.30
C 1.90 0.01 0.32
H 0.80 2.06 -2.76
H 0.85 -2.48 0.29
F 2.76 3.05 -1.40
C 0.14 -1.74 -0.09
S -0.67 -1.84 2.55
H -0.37 -0.07 -2.18

Structure: CC(=O)C(=S)Cc1ccc(F)cc1

40
C12H20N3O3PS
C -1.74 3.10 1.86
C -1.09 0.28 -3.55
H 4.56 -3.86 0.79
C 0.05 -1.39 1.46
N 1.37 -0.36 -0.33
H -0.97 1.25 -4.02
H -1.50 -0.42 -4.28
H -2.69 3.59 2.01
C 2.00 -2.50 0.92
H -2.87 2.36 -0.35
H -2.62 -1.42 -0.58
H -1.06 -1.62 -1.38
O 0.30 1.14 2.24
C 1.53 -3.29 1.92
H -0.36 0.92 -0.83
N 3.21 -2.66 0.23
P -2.24 0.42 -2.13
H -2.85 1.11 1.75
N -1.26 1.32 -1.07
H 3.44 -0.01 0.11
H 3.06 -2.56 -0.77
C -1.86 2.11 -0.04
H -0.11 -0.08 -3.23
O -1.01 -0.52 1.44
H 1.50 -0.78 -1.25
O 3.70 -3.99 0.39
C 2.49 0.53 -0.01
C -1.14 3.38 0.47
H -1.09 3.28 2.72
H 2.26 1.05 0.91
S 0.05 -2.70 2.57
H -2.56 -1.98 -2.25
H 2.59 1.26 -0.81
C -1.94 1.63 1.46
H 1.97 -4.20 2.30
H -1.38 4.32 -0.03
C -0.75 0.78 1.79
C -2.10 -1.32 -1.52
H -0.06 3.22 0.47
C 1.14 -1.38 0.64

Structure: CNc1c(NO)csc1OC(=O)[C@H]1CC[C@H]1NP(C)C

38
C17H16N2O3
C 0.04 0.27 0.90
H 1.49 4.17 -1.28
H 2.51 -4.83 2.91
H 2.21 -5.34 1.25
C -2.08 -0.77 1.55
H 0.08 3.61 -3.27
H -5.08 0.50 1.74
H -3.80 2.52 1.01
C -1.42 -1.99 1.78
H -0.31 3.03 -0.09
H 1.20 0.13 -1.88
H 2.37 2.66 -1.51
H 0.58 1.50 -4.54
C -0.06 -2.06 1.59
C 0.46 0.60 -2.53
H -1.39 1.72 -1.87
O 0.03 -4.35 2.25
C 0.37 2.36 -0.60
H -1.98 -2.85 2.11
C 0.53 2.77 -2.74
O 1.92 -3.32 1.61
H 3.65 -4.35 1.62
C 2.62 -4.55 1.87
C 0.92 1.38 0.40
H -0.17 -0.17 -2.95
C -3.29 1.58 1.15
H 1.73 -1.00 1.02
C -4.01 0.43 1.57
C -1.36 0.37 1.11
N -3.43 -0.72 1.77
N -2.00 1.56 0.93
H 2.15 1.55 -3.71
C 0.67 -0.93 1.16
C 1.07 1.59 -3.57
C -0.31 1.78 -1.86
O 2.09 1.40 0.73
C 1.38 3.11 -1.50
C 0.61 -3.37 1.86

Structure: COC(=O)c1cc(C(=O)[C@H]2C[C@H]3CC[C@H]32)c2nccnc2c1